# Bonds broken and formed (calculated, isolated molecules, 298.15 K, bond dissociation enthalpies in kJ/mol, ±2 kJ/mol)

CSc1cc(C(N)=O)oc1OC(C)=O + [H][H] -> CC=O + CSc1cc(C(N)=O)oc1O: ΔH 4.5 kJ/mol
  broken: C-O in CSc1cc(C(N)=O)oc1OC(C)=O 211.2, H-H in [H][H] 435.4
  formed: C-H in CC=O 372.9, O-H in CSc1cc(C(N)=O)oc1O 269.2

O=C(O)CNB(O)O + [H][H] -> O=CO + CNB(O)O: ΔH -4.3 kJ/mol
  broken: C-C in O=C(O)CNB(O)O 357.9, H-H in [H][H] 435.4
  formed: C-H in O=CO 411.6, C-H in CNB(O)O 386.0